Computed geometry (isolated molecules, Å, at the energy minimum):

24
C8H10O6
H 0.16 -3.69 -1.59
H 1.36 -2.50 -1.10
H -1.57 0.86 3.32
O 1.29 -0.07 -1.74
C -0.64 -2.04 -0.54
O 0.40 3.31 -1.68
C 1.30 2.11 0.19
C 0.11 0.07 -1.58
C -0.91 -1.03 -1.66
O -0.47 1.27 -1.31
H -1.91 -0.63 -1.54
H 2.26 1.74 -0.16
O -0.88 2.54 1.49
C -0.77 0.46 2.71
H -1.12 -0.41 2.17
C -0.33 1.50 1.73
H 0.64 -3.61 0.12
C 0.46 -3.03 -0.78
H -0.80 -1.51 -2.63
H 0.07 0.15 3.33
C 0.41 2.32 -1.01
O -1.30 -2.01 0.47
O 0.81 1.12 1.09
H 1.41 3.07 0.68

Structure: CC(=O)CC(=O)OC(=O)COC(C)=O

25
C7H11BO6
C 0.38 1.64 -0.68
B 0.01 -1.71 3.36
H -0.31 -1.70 1.16
H -0.22 0.21 3.27
O 1.49 -0.10 0.45
O 2.77 -1.08 2.00
H -0.97 -0.17 -4.24
O -0.02 2.63 -3.20
C 0.51 -1.88 1.85
H 0.19 -0.12 -1.92
O -0.11 -2.85 4.09
H 0.85 -2.91 1.73
C -0.52 1.54 -3.03
C -1.33 0.84 -4.09
C 0.56 0.86 0.59
C -0.35 0.80 -1.72
H 1.35 1.94 -1.07
H -0.19 2.54 -0.44
O -0.31 -0.52 3.90
H -1.34 0.50 -1.36
H -1.28 1.40 -5.02
H -2.37 0.77 -3.76
O -0.04 1.05 1.62
C 1.68 -1.02 1.52
H -0.44 -2.66 4.98

Structure: CC(=O)CCC(=O)OC(=O)CB(O)O

28
C9H14O5
O -1.44 1.09 -1.10
C 0.37 2.53 1.04
H 2.29 3.46 0.96
O -1.87 -2.64 -0.80
O 2.05 -4.47 -0.90
H 1.73 -2.30 -2.22
H 0.23 -3.22 -2.26
H 2.29 -5.02 -0.14
H 0.99 4.50 1.62
O -1.75 -0.69 0.25
H -2.96 1.65 1.29
H 0.45 -3.69 0.15
C -1.12 2.77 1.15
C 1.31 -3.36 -0.43
H -1.31 3.39 2.02
H 0.65 -0.69 -0.58
H 1.93 -2.72 0.21
C -1.64 0.64 -0.01
H -0.11 -0.71 -2.15
C 1.24 3.74 0.88
C -1.25 -1.63 -0.65
H -1.43 3.35 0.28
H 1.06 4.18 -0.10
O 0.83 1.40 1.07
C 0.85 -2.58 -1.64
C -1.89 1.46 1.23
H -1.60 0.88 2.10
C 0.09 -1.32 -1.27

Structure: CC(=O)CCC(=O)OC(=O)CCCO

24
C8H11FO4
H 0.96 -1.38 -1.74
H 2.09 -2.18 -0.64
H 3.14 -0.12 -1.58
H -4.07 -0.83 1.86
H 3.19 2.47 -1.68
C 0.50 -1.20 0.32
H -1.68 0.03 2.00
H 1.70 3.34 -1.23
F -4.21 -0.36 -0.08
C 2.39 -0.05 -0.79
C -3.64 -0.12 1.16
C -1.77 -1.71 0.81
H -3.91 0.90 1.45
H 2.77 2.66 0.02
H 2.93 0.03 0.15
C -2.15 -0.27 1.06
C 1.59 1.22 -1.00
H -1.74 0.37 0.28
O -0.62 -1.91 0.03
O -2.40 -2.66 1.15
C 2.36 2.51 -0.98
C 1.50 -1.28 -0.80
O 0.67 -0.63 1.37
O 0.39 1.18 -1.15

Structure: CC(=O)CCC(=O)OC(=O)CCF

25
C8H12O5
O 0.48 0.56 1.76
C -0.59 -0.10 1.22
C -1.23 -2.36 0.44
O 1.35 2.56 2.09
C -0.54 -1.57 1.54
H -1.04 -1.71 2.49
H 0.50 -1.87 1.65
H -2.16 -2.68 -2.19
C -1.11 -2.94 -2.06
C 1.70 3.16 -0.62
O -1.47 0.46 0.63
H 0.92 1.13 -0.71
H -2.27 -2.04 0.33
C 0.86 1.81 1.30
H -0.29 2.36 -0.39
O 0.41 -1.43 -1.01
C 0.74 2.06 -0.18
C -0.55 -2.17 -0.89
H -0.55 -2.71 -2.96
H 1.64 3.25 -1.70
H 1.45 4.35 0.86
O 1.36 4.42 -0.09
H 2.72 2.88 -0.36
H -1.06 -4.01 -1.85
H -1.26 -3.42 0.69

Structure: CC(=O)CCC(=O)OC(=O)CCO

23
C7H11NO4
H -1.13 3.76 -0.07
C 1.25 -0.07 1.09
C -0.16 -3.00 -0.50
H 1.81 -0.56 1.89
H -0.31 -0.25 -1.87
C -0.88 3.14 0.79
H -0.46 3.76 1.59
H -0.03 1.16 2.33
C 0.08 2.06 0.39
H 1.51 1.89 1.94
C -0.62 -2.30 -1.77
H 1.92 0.04 0.24
O 0.58 -2.23 0.39
O -1.02 -0.66 0.55
O 0.35 1.82 -0.76
C 0.14 -0.97 0.65
C 0.71 1.27 1.53
N 0.16 -1.12 -2.08
H -1.79 2.68 1.18
H 0.44 -1.10 -3.05
H -1.68 -2.10 -1.64
H -0.52 -3.05 -2.55
O -0.34 -4.15 -0.27

Structure: CC(=O)CCC(=O)OC(=O)CN